## Vibrations, calculated (isolated molecules, harmonic)

### CN[C@]1(Cl)CC[C@H](Cl)[C@H](/C=N/O)c2c(NC(C)=O)cccc21, C15H19Cl2N3O2

Harmonic vibrations (cm^-1): 29, 30, 58, 61, 71, 81, 86, 105, 119, 144, 154, 177, 183, 206, 220, 226, 243, 255, 276, 285, 308, 330, 354, 366, 374, 385, 399, 412, 450, 479, 504, 545, 569, 586, 605, 618, 635, 672, 689, 723, 746, 757, 769, 779, 817, 846, 872, 898, 926, 932, 956, 972, 990, 1000, 1004, 1019, 1036, 1057, 1059, 1099, 1111, 1126, 1150, 1174, 1184, 1192, 1205, 1231, 1247, 1264, 1270, 1276, 1289, 1293, 1316, 1322, 1341, 1366, 1382, 1390, 1405, 1423, 1449, 1452, 1461, 1480, 1486, 1493, 1497, 1502, 1506, 1512, 1538, 1573, 1627, 1643, 1692, 1765, 3032, 3053, 3062, 3064, 3082, 3088, 3108, 3110, 3117, 3129, 3138, 3162, 3170, 3197, 3242, 3249, 3526, 3544, 3841
Zero-point energy: 867.8 kJ/mol
Entropy at 298.15 K (vibrations below 60 cm^-1 counted as 60): 649.2 J/(mol K)
Rotational constants (GHz): 0.298, 0.199, 0.153

### CN[C@]1(Cl)CC[C@H](Cl)[C@@H](/C=N\O)c2c(NC(C)=O)cccc21, C15H19Cl2N3O2

Harmonic vibrations (cm^-1): 24, 38, 53, 66, 81, 99, 108, 116, 128, 141, 154, 164, 194, 205, 217, 233, 241, 256, 293, 304, 304, 338, 358, 380, 382, 420, 436, 451, 491, 520, 529, 538, 546, 576, 593, 616, 635, 655, 656, 706, 723, 733, 766, 778, 817, 855, 871, 894, 903, 936, 942, 946, 987, 1001, 1005, 1014, 1043, 1061, 1068, 1107, 1108, 1132, 1140, 1153, 1188, 1198, 1206, 1221, 1233, 1254, 1267, 1276, 1289, 1306, 1314, 1323, 1332, 1353, 1385, 1390, 1401, 1406, 1419, 1454, 1464, 1479, 1480, 1492, 1496, 1500, 1502, 1515, 1545, 1579, 1630, 1644, 1700, 1772, 3039, 3041, 3052, 3056, 3091, 3095, 3112, 3114, 3125, 3150, 3150, 3174, 3196, 3206, 3235, 3252, 3551, 3572, 3839
Zero-point energy: 869.0 kJ/mol
Entropy at 298.15 K (vibrations below 60 cm^-1 counted as 60): 639.0 J/(mol K)
Rotational constants (GHz): 0.320, 0.214, 0.157

### CN[C@]1(Cl)CC[C@@H](Cl)[C@@H](/C=N/O)c2c(NC(C)=O)cccc21, C15H19Cl2N3O2

Harmonic vibrations (cm^-1): 30, 36, 61, 65, 77, 86, 92, 105, 117, 142, 165, 176, 181, 208, 217, 229, 251, 277, 291, 297, 308, 322, 349, 362, 363, 381, 388, 416, 489, 505, 515, 541, 546, 578, 589, 613, 622, 664, 683, 729, 744, 753, 762, 785, 817, 838, 875, 900, 927, 940, 954, 987, 994, 1004, 1016, 1025, 1033, 1056, 1059, 1102, 1116, 1127, 1154, 1178, 1186, 1190, 1203, 1214, 1232, 1249, 1269, 1278, 1285, 1292, 1321, 1338, 1349, 1369, 1380, 1398, 1405, 1424, 1447, 1456, 1464, 1475, 1481, 1496, 1497, 1500, 1504, 1515, 1546, 1577, 1628, 1641, 1694, 1762, 3031, 3040, 3052, 3066, 3069, 3081, 3085, 3112, 3119, 3128, 3154, 3162, 3164, 3195, 3231, 3242, 3500, 3561, 3843
Zero-point energy: 868.0 kJ/mol
Entropy at 298.15 K (vibrations below 60 cm^-1 counted as 60): 645.1 J/(mol K)
Rotational constants (GHz): 0.290, 0.211, 0.163

### C#C[C@H]1N[C@H]1[S@](C)=O, C5H7NOS

Harmonic vibrations (cm^-1): 94, 119, 179, 209, 214, 237, 312, 381, 441, 529, 572, 643, 662, 672, 698, 818, 848, 946, 964, 990, 1063, 1101, 1117, 1193, 1226, 1309, 1327, 1341, 1403, 1453, 1477, 2179, 3045, 3147, 3151, 3162, 3170, 3404, 3464
Zero-point energy: 294.6 kJ/mol
Entropy at 298.15 K (vibrations below 60 cm^-1 counted as 60): 379.6 J/(mol K)
Rotational constants (GHz): 2.424, 1.617, 1.319

### C#C[C@H]1N[C@H]1[S@@](C)=O, C5H7NOS

Harmonic vibrations (cm^-1): 62, 104, 176, 203, 225, 271, 301, 354, 490, 541, 552, 645, 668, 671, 699, 822, 854, 950, 970, 982, 1064, 1094, 1103, 1181, 1222, 1309, 1330, 1337, 1401, 1457, 1473, 2181, 3044, 3149, 3159, 3162, 3171, 3379, 3464
Zero-point energy: 294.4 kJ/mol
Entropy at 298.15 K (vibrations below 60 cm^-1 counted as 60): 383.3 J/(mol K)
Rotational constants (GHz): 3.214, 1.381, 1.137

### C#C[C@H]1N[C@@H]1[S@@](C)=O, C5H7NOS

Harmonic vibrations (cm^-1): 76, 100, 154, 202, 227, 230, 312, 401, 452, 487, 537, 640, 669, 700, 719, 845, 882, 948, 970, 982, 1046, 1102, 1109, 1149, 1230, 1271, 1312, 1335, 1431, 1452, 1471, 2184, 3044, 3150, 3157, 3162, 3168, 3440, 3465
Zero-point energy: 294.3 kJ/mol
Entropy at 298.15 K (vibrations below 60 cm^-1 counted as 60): 385.2 J/(mol K)
Rotational constants (GHz): 3.660, 1.079, 0.946